Reaction enthalpies from bond strengths (computed, isolated molecules, 298.15 K, bond dissociation enthalpies in kJ/mol, ±2 kJ/mol):

CS(=O)(=O)CC(=O)CC1CC1 + chlorine, ClCl -> CS(=O)(=O)CC(=O)C(Cl)C1CC1 + hydrogen chloride, Cl
Broken: C-H in CS(=O)(=O)CC(=O)CC1CC1 365, Cl-Cl in chlorine, ClCl 242
Formed: C-Cl in CS(=O)(=O)CC(=O)C(Cl)C1CC1 296, H-Cl in hydrogen chloride, Cl 431
ΔH = 607 - 727 = -120 kJ/mol

CS(=O)(=O)CC(=O)CCN + hydrogen sulfide, S -> NCCS + CS(=O)(=O)CC=O
Broken: C-C in CS(=O)(=O)CC(=O)CCN 375, S-H in hydrogen sulfide, S 380
Formed: C-S in NCCS 317, C-H in CS(=O)(=O)CC=O 381
ΔH = 755 - 698 = 57 kJ/mol

CS(=O)(=O)CC(=O)CCO + chloromethane, CCl -> methanol, CO + CS(=O)(=O)CC(=O)CCCl
Broken: O-C in CS(=O)(=O)CC(=O)CCO 400, C-Cl in chloromethane, CCl 350
Formed: O-C in methanol, CO 384, C-Cl in CS(=O)(=O)CC(=O)CCCl 350
ΔH = 750 - 734 = 16 kJ/mol